Calculated effects of one substituent (gas phase)

**Length of the C-C bond**

{"substituent": "trifluoromethoxy", "molecule": "NC(=O)c1cccc(COC(F)(F)F)c1", "length_of_the_c_c_bond_angstrom": 1.496}
{"substituent": "H", "molecule": "Cc1cccc(C(N)=O)c1", "length_of_the_c_c_bond_angstrom": 1.502}
{"substituent": "hydroxymethyl", "molecule": "NC(=O)c1cccc(CCO)c1", "length_of_the_c_c_bond_angstrom": 1.503}
{"substituent": "fluoromethyl", "molecule": "NC(=O)c1cccc(CCF)c1", "length_of_the_c_c_bond_angstrom": 1.504}
{"substituent": "trifluoromethyl", "molecule": "NC(=O)c1cccc(CC(F)(F)F)c1", "length_of_the_c_c_bond_angstrom": 1.504}
{"substituent": "methoxymethyl", "molecule": "COCCc1cccc(C(N)=O)c1", "length_of_the_c_c_bond_angstrom": 1.504}
{"substituent": "aminomethyl", "molecule": "NCCc1cccc(C(N)=O)c1", "length_of_the_c_c_bond_angstrom": 1.504}
{"substituent": "acetyl", "molecule": "CC(=O)Cc1cccc(C(N)=O)c1", "length_of_the_c_c_bond_angstrom": 1.510}

{"substituent": "fluoro", "molecule": "CCC=C=CCF", "length_of_the_c_c_bond_angstrom": 1.493}
{"substituent": "H", "molecule": "CC=C=CCC", "length_of_the_c_c_bond_angstrom": 1.502}
{"substituent": "cyanomethyl", "molecule": "CCC=C=CCCC#N", "length_of_the_c_c_bond_angstrom": 1.505}
{"substituent": "methyl", "molecule": "CCC=C=CCC", "length_of_the_c_c_bond_angstrom": 1.507}
{"substituent": "2-thienyl", "molecule": "CCC=C=CCc1cccs1", "length_of_the_c_c_bond_angstrom": 1.509}
{"substituent": "4-chlorophenyl", "molecule": "CCC=C=CCc1ccc(Cl)cc1", "length_of_the_c_c_bond_angstrom": 1.510}

**Length of the O-Si bond**

{"substituent": "dimethylamino", "molecule": "CN(C)CO[SiH2]Oc1ccccc1", "length_of_the_o_si_bond_angstrom": 1.624}
{"substituent": "H", "molecule": "CO[SiH2]Oc1ccccc1", "length_of_the_o_si_bond_angstrom": 1.626}
{"substituent": "dimethylphosphino", "molecule": "CP(C)CO[SiH2]Oc1ccccc1", "length_of_the_o_si_bond_angstrom": 1.626}
{"substituent": "trimethylsilyl", "molecule": "C[Si](C)(C)CO[SiH2]Oc1ccccc1", "length_of_the_o_si_bond_angstrom": 1.627}
{"substituent": "silyl", "molecule": "[SiH3]CO[SiH2]Oc1ccccc1", "length_of_the_o_si_bond_angstrom": 1.631}
{"substituent": "hydroxy", "molecule": "OCO[SiH2]Oc1ccccc1", "length_of_the_o_si_bond_angstrom": 1.637}
{"substituent": "formyl", "molecule": "O=CCO[SiH2]Oc1ccccc1", "length_of_the_o_si_bond_angstrom": 1.647}